Geometry (computed, isolated molecules, Å, at the energy minimum):

O=C(/C=C/c1cccs1)OCc1cccs1, C12H10O2S2

26
O=C(/C=C/c1cccs1)OCc1cccs1 C12H10O2S2
C 2.690 0.494 -2.524
H 2.098 -2.069 -1.695
S 4.495 0.522 -0.719
H 1.832 0.196 -3.107
C 2.563 -1.493 -0.900
C -1.856 -0.419 0.566
C -4.169 0.268 3.622
O 0.034 -0.973 -1.489
C -0.566 -0.693 0.805
C 3.134 -0.231 -1.451
H -0.147 -0.724 1.802
H -2.187 -0.409 -0.467
C 4.478 1.803 -1.849
C 3.463 1.662 -2.754
H 3.279 2.364 -3.553
S -2.540 -0.105 3.253
H 5.213 2.587 -1.792
H -5.993 0.594 2.515
C -4.191 0.136 1.315
H -4.472 0.395 4.647
C -4.939 0.367 2.497
H 3.323 -2.091 -0.406
C 0.341 -0.971 -0.320
C -2.865 -0.135 1.560
H -4.601 0.163 0.317
O 1.584 -1.238 0.128

Rotational constants (GHz): 1.183, 0.146, 0.143

O=C(/C=C/c1ccncc1)OCBr, C9H8BrNO2

21
O=C(/C=C/c1ccncc1)OCBr C9H8BrNO2
C -0.440 -3.836 -0.877
N -0.555 -3.664 -2.194
C -0.235 -2.795 0.021
C 0.490 4.140 1.787
C 0.317 1.889 1.281
H 1.465 4.037 2.248
H -0.514 -4.855 -0.521
C -0.463 -2.409 -2.647
C 0.101 0.910 0.200
Br 0.420 5.848 0.914
C -0.145 -1.488 -0.455
H -0.148 -3.000 1.079
C -0.262 -1.304 -1.835
H -0.300 4.108 2.528
O 0.495 1.640 2.447
H -0.196 -0.321 -2.279
H 0.196 -0.674 1.534
H -0.027 1.301 -0.798
O 0.291 3.151 0.792
C 0.065 -0.395 0.494
H -0.555 -2.284 -3.718

Rotational constants (GHz): 2.248, 0.152, 0.142

O=C(/C=C/c1ccncc1)OCc1ccncc1, C14H12N2O2

30
O=C(/C=C/c1ccncc1)OCc1ccncc1 C14H12N2O2
N -0.328 -5.221 1.083
C -0.781 -0.131 -0.718
O -1.838 -0.292 -0.160
C 1.816 3.466 0.007
C 0.749 5.377 1.609
C -1.687 -3.431 0.227
C -1.061 -2.169 -1.866
C 0.508 -5.018 0.061
H 3.444 4.856 -0.111
C 0.551 3.228 0.550
H -2.111 -1.886 -1.888
C -1.402 -4.432 1.149
C 0.311 -4.049 -0.914
H -2.563 -2.810 0.339
N 1.954 5.611 1.088
H 0.346 6.153 2.246
H -1.165 1.915 0.820
C 0.019 4.217 1.374
H -0.743 -2.502 -2.850
C 2.464 4.656 0.302
H -0.955 4.088 1.826
H 1.374 -5.666 0.020
H -2.070 -4.608 1.983
C -0.813 -3.232 -0.836
H 1.022 -3.937 -1.721
O -0.263 -0.997 -1.611
C -0.224 2.014 0.291
H 2.300 2.742 -0.632
H 1.029 1.030 -1.124
C 0.118 1.027 -0.545

Rotational constants (GHz): 1.163, 0.140, 0.139

O=C(O)/C=C\C(=O)OCS, C5H6O4S

16
O=C(O)/C=C\C(=O)OCS C5H6O4S
H 1.306 1.798 0.210
H 0.535 -0.821 3.472
O 0.371 0.848 -3.975
C 0.169 -0.017 0.403
O 0.506 0.099 1.687
C 0.773 1.072 -0.388
S -1.762 -0.618 2.993
H 1.261 2.121 -2.101
H -2.273 -1.135 1.872
H 0.078 -1.880 2.108
C -0.046 -0.902 2.560
O -0.604 -0.595 -2.611
H -0.663 -0.777 -1.650
O -0.541 -0.914 -0.009
C 0.147 0.470 -2.853
C 0.744 1.252 -1.717

Rotational constants (GHz): 3.262, 0.483, 0.445